Reaction energies, computed (isolated molecules, 298.15 K, machine-learned potential, ±0.8 kcal/mol):

reaction: type, ΔH (kcal/mol), ΔG (kcal/mol)
- CCc1ccccc1-c1ccccc1 + ClCl = CCc1cc(Cl)ccc1-c1ccccc1 + Cl: chlorination of the aromatic ring, -29.7, -29.2
- CCc1ccccc1-c1ccccc1 + C = CC + Cc1ccccc1-c1ccccc1: exchange of groups with methane, 3.0, 1.6
- CCc1ccccc1-c1ccccc1 + O[N+](=O)[O-] = CCc1c(-c2ccccc2)cccc1[N+](=O)[O-] + O: nitration of the aromatic ring with nitric acid, -27.8, -26.0
- CCc1ccccc1-c1ccccc1 + O[N+](=O)[O-] = CCc1ccccc1-c1ccccc1[N+](=O)[O-] + O: nitration of the aromatic ring with nitric acid, -27.4, -25.8
- CCc1ccccc1-c1ccccc1 + ClCl = CC(Cl)c1ccccc1-c1ccccc1 + Cl: chlorination of a saturated carbon, -30.5, -29.6
- CCc1ccccc1-c1ccccc1 + ClCl = CCc1ccccc1-c1ccccc1Cl + Cl: chlorination of the aromatic ring, -29.5, -28.8
- CCc1ccccc1-c1ccccc1 + ClCl = ClCCc1ccccc1-c1ccccc1 + Cl: chlorination of a saturated carbon, -29.2, -28.5